Reaction energies (computed, isolated molecules, 298.15 K, ±3 kJ/mol):

reaction: reaction enthalpy (kJ/mol)
- CCC(=O)OC + CCC1CCCOC1Br -> COC(=O)CCCC1CCCOC1Br + methane (C): -9.1
- COC(=O)CCCC1C(Cl)CCOC1Br + hydrogen chloride (Cl) -> COC(=O)CCCC1CCCOC1Br + chlorine (ClCl): 119.5